**Computed proton affinities (gas phase, 298.15 K, ±0.5 kcal/mol)**

CNC(=O)CB(O)O

ion formed,atom,proton affinity (kcal/mol)
CNC(=[OH+])CB(O)O,O,217.0

CNC(=O)CC#N

ion formed,atom,proton affinity (kcal/mol)
CNC(=[OH+])CC#N,O,199.5
CNC(=O)CC#[NH+],N,188.7

CNC(=O)CC(=O)OO

ion formed,atom,proton affinity (kcal/mol)
CNC(=[OH+])CC(=O)OO,O,210.5